## Bond lengths and angles, calculated (gas phase, atoms numbered as in the SMILES, hydrogens last)

### O=[N+]([O-])Cc1ccnc2nccc(Oc3ncsn3)c12

bond: length (Å)
O1=N2: 1.218
N2-O3: 1.220
N2-C4: 1.508
C4-C5: 1.500
C5:C6: 1.370
C6:C7: 1.411
C7:N8: 1.308
N8:C9: 1.361
C9:N10: 1.357
N10:C11: 1.311
C11:C12: 1.408
C12:C13: 1.365
C13-O14: 1.377
O14-C15: 1.348
C15:N16: 1.362
N16:C17: 1.306
C17:S18: 1.703
S18:N19: 1.647
C13:C20: 1.418
C20:C5: 1.427
C20:C9: 1.425
N19:C15: 1.305
C4-H21: 1.085
C4-H22: 1.084
C6-H23: 1.081
C7-H24: 1.083
C11-H25: 1.083
C12-H26: 1.077
C17-H27: 1.078

angle: value (degrees)
O1-N2-O3: 125.6
O1-N2-C4: 115.7
O3-N2-C4: 118.7
N2-C4-C5: 113.2
C4-C5-C6: 117.3
C4-C5-C20: 125.3
C6-C5-C20: 117.4
C5-C6-C7: 120.2
C6-C7-N8: 124.0
C7-N8-C9: 117.7
N8-C9-N10: 114.2
N8-C9-C20: 122.6
N10-C9-C20: 123.2
C9-N10-C11: 117.6

### O=[N+]([O-])Cc1nccc2[nH]cc(NCc3ccccn3)c12

bond: length (Å)
O1=N2: 1.214
N2-O3: 1.228
N2-C4: 1.503
C4-C5: 1.504
C5:N6: 1.327
N6:C7: 1.348
C7:C8: 1.382
C8:C9: 1.393
C9:N10: 1.358
N10:C11: 1.390
C11:C12: 1.370
C12-N13: 1.400
N13-C14: 1.452
C14-C15: 1.510
C15:C16: 1.394
C16:C17: 1.385
C17:C18: 1.391
C18:C19: 1.387
C19:N20: 1.337
C12:C21: 1.440
C21:C5: 1.402
C21:C9: 1.414
N20:C15: 1.336
C4-H22: 1.086
C4-H23: 1.083
C7-H24: 1.081
C8-H25: 1.080
N10-H26: 1.001
C11-H27: 1.076
N13-H28: 1.012
C14-H29: 1.095
C14-H30: 1.091
C16-H31: 1.080
C17-H32: 1.081
C18-H33: 1.080
C19-H34: 1.082

angle: value (degrees)
O1-N2-O3: 124.9
O1-N2-C4: 118.2
O3-N2-C4: 116.9
N2-C4-C5: 110.1
C4-C5-N6: 115.1
C4-C5-C21: 122.3
N6-C5-C21: 122.6
C5-N6-C7: 118.5
N6-C7-C8: 124.6
C7-C8-C9: 116.3
C8-C9-N10: 131.5
C8-C9-C21: 120.6
N10-C9-C21: 107.9
C9-N10-C11: 109.4

### O=[N+]([O-])Cn1cccn1

bond: length (Å)
O1=N2: 1.219
N2-O3: 1.213
N2-C4: 1.522
C4-N5: 1.408
N5:C6: 1.359
C6:C7: 1.370
C7:C8: 1.413
C8:N9: 1.323
N9:N5: 1.352
C4-H10: 1.083
C4-H11: 1.086
C6-H12: 1.076
C7-H13: 1.074
C8-H14: 1.076

angle: value (degrees)
O1-N2-O3: 126.8
O1-N2-C4: 114.5
O3-N2-C4: 118.7
N2-C4-N5: 112.6
C4-N5-C6: 128.4
C4-N5-N9: 118.8
C6-N5-N9: 112.5
N5-C6-C7: 106.6
C6-C7-C8: 104.6
C7-C8-N9: 112.0
C8-N9-N5: 104.4

### O=[N+]([O-])c1[nH]ccc1F

bond: length (Å)
O1=N2: 1.221
N2-O3: 1.232
N2-C4: 1.414
C4:N5: 1.365
N5:C6: 1.355
C6:C7: 1.382
C7:C8: 1.404
C8-F9: 1.318
C8:C4: 1.380
N5-H10: 1.005
C6-H11: 1.074
C7-H12: 1.074

angle: value (degrees)
O1-N2-O3: 125.6
O1-N2-C4: 117.9
O3-N2-C4: 116.5
N2-C4-N5: 120.1
N2-C4-C8: 132.2
N5-C4-C8: 107.7
C4-N5-C6: 109.1
N5-C6-C7: 109.0
C6-C7-C8: 106.3
C7-C8-F9: 125.7
C7-C8-C4: 107.9
F9-C8-C4: 126.3